Bonds broken and formed, calculated (gas phase, 298.15 K, bond dissociation enthalpies in kcal/mol, ±0.5 kcal/mol)

NCc1ccc(C(F)(F)F)nn1 + Cl → NCc1cc(Cl)c(C(F)(F)F)nn1 + [H][H]; broken C-H in NCc1ccc(C(F)(F)F)nn1 112.5, Cl-H in Cl 103.0; formed C-Cl in NCc1cc(Cl)c(C(F)(F)F)nn1 92.6, H-H in [H][H] 104.1; ΔH 215.5 - 196.7 = 18.8 kcal/mol

OCc1ccc(Br)cc1 + [H][H] → Br + OCc1ccccc1; broken Br-C in OCc1ccc(Br)cc1 82.3, H-H in [H][H] 104.1; formed Br-H in Br 87.2, C-H in OCc1ccccc1 112.9; ΔH 186.4 - 200.1 = -13.7 kcal/mol